# Geometry of N#CCOC(=O)c1csnc1C(=O)NC(N)=O, C8H6N4O4S, computed (isolated molecules, Å, at the energy minimum)

23
N#CCOC(=O)c1csnc1C(=O)NC(N)=O C8H6N4O4S
C -3.5593 0.5567 2.3557
N 1.9524 0.3841 -1.7158
O 3.4921 1.5614 -2.8856
O -1.1829 -1.2790 2.3457
H -2.3995 2.0544 1.4567
O -1.7670 0.2582 0.8073
H -1.8237 -3.4798 0.1513
H 1.9672 -0.2673 -2.4868
C 2.8421 1.4740 -1.8686
O 1.0509 0.7277 0.3677
N 2.8714 2.3340 -0.8352
H 2.3103 2.1629 -0.0170
N -4.5881 0.1765 2.7182
C -1.0630 -2.8786 -0.3199
C -0.6293 -1.6340 0.0531
C -1.1902 -0.8918 1.2112
H 3.5057 3.1061 -0.9040
H -1.5575 1.0862 2.6952
C 1.1566 0.0759 -0.6592
S -0.2147 -3.3703 -1.7018
C 0.3897 -1.1942 -0.8316
C -2.2682 1.0609 1.8726
N 0.7051 -2.0239 -1.8091

Rotational constants (GHz): 0.568, 0.278, 0.198